## Conformers, computed (isolated molecules, atoms numbered as in the SMILES, hydrogens last, machine-learned potential, ±0.004 eV)

### NC[C@@H]1C[C@@]2(C(N)=O)[C@H](Cl)CC[C@@](F)(S(N)(=O)=O)[C@@H]12

conformer: shape | relative energy (eV)
1: H20-N1-C2-C3 -175°; N1-C2-C3-C4 77°; C4-C5-C6-N7 142°; C5-C6-N7-H27 -176°; C12-C13-S15-N16 -178°; C4 on C5 axial; C6 on C5 axial; Cl10 on C9 equatorial; F14 on C13 axial; S15 on C13 equatorial; C3 on C19 axial; hydrogen bond N16-H···N1 2.01 Å | 0.000
2: H20-N1-C2-C3 168°; N1-C2-C3-C4 174°; C4-C5-C6-N7 144°; C5-C6-N7-H27 -176°; C12-C13-S15-N16 180°; C4 on C5 axial; C6 on C5 axial; Cl10 on C9 equatorial; F14 on C13 axial; S15 on C13 equatorial; C3 on C19 axial; hydrogen bond N16-H···N1 1.92 Å | 0.065
3: H20-N1-C2-C3 48°; N1-C2-C3-C4 178°; C4-C5-C6-N7 21°; C5-C6-N7-H27 169°; C12-C13-S15-N16 -179°; hydrogen bond N1-H···O18 2.30 Å; hydrogen bond N16-H···N1 1.93 Å | 0.104
4: H20-N1-C2-C3 87°; N1-C2-C3-C4 62°; C4-C5-C6-N7 18°; C5-C6-N7-H27 15°; C12-C13-S15-N16 -70° | 0.137
5: H20-N1-C2-C3 -85°; N1-C2-C3-C4 -178°; C4-C5-C6-N7 22°; C5-C6-N7-H27 23°; C12-C13-S15-N16 62°; hydrogen bond N1-H···O17 2.12 Å; hydrogen bond N16-H···N1 1.95 Å | 0.164

### NC[C@@H]1C[C@@]2(C(N)=O)[C@H](Cl)CC[C@](F)(S(N)(=O)=O)[C@@H]12

1: H20-N1-C2-C3 -79°; N1-C2-C3-C4 167°; C4-C5-C6-N7 37°; C5-C6-N7-H27 21°; C12-C13-S15-N16 161°; hydrogen bond N16-H···N1 1.98 Å | 0.000
2: H20-N1-C2-C3 -166°; N1-C2-C3-C4 -175°; C4-C5-C6-N7 43°; C5-C6-N7-H27 21°; C12-C13-S15-N16 162°; hydrogen bond N16-H···N1 1.94 Å | 0.062
3: H20-N1-C2-C3 -69°; N1-C2-C3-C4 -66°; C4-C5-C6-N7 36°; C5-C6-N7-H27 17°; C12-C13-S15-N16 61° | 0.219
4: H20-N1-C2-C3 -81°; N1-C2-C3-C4 57°; C4-C5-C6-N7 40°; C5-C6-N7-H27 169°; C12-C13-S15-N16 -64° | 0.229

### NC[C@@H]1C[C@@]2(C(N)=O)[C@H](Cl)CC[C@](F)(S(N)(=O)=O)[C@H]12

1: H20-N1-C2-C3 74°; N1-C2-C3-C4 -171°; C4-C5-C6-N7 -140°; C5-C6-N7-H27 36°; C12-C13-S15-N16 167°; hydrogen bond N7-H···O18 1.85 Å; hydrogen bond N16-H···N1 1.87 Å | 0.000
2: H20-N1-C2-C3 -150°; N1-C2-C3-C4 -172°; C4-C5-C6-N7 41°; C5-C6-N7-H27 164°; C12-C13-S15-N16 163°; hydrogen bond N16-H···N1 1.95 Å | 0.074
3: H20-N1-C2-C3 153°; N1-C2-C3-C4 167°; C4-C5-C6-N7 65°; C5-C6-N7-H27 20°; C12-C13-S15-N16 -72°; hydrogen bond N16-H···N1 1.87 Å | 0.122
4: H20-N1-C2-C3 48°; N1-C2-C3-C4 -173°; C4-C5-C6-N7 44°; C5-C6-N7-H27 168°; C12-C13-S15-N16 -31°; C4 on C5 equatorial; C6 on C5 axial; Cl10 on C9 equatorial; F14 on C13 equatorial; S15 on C13 axial; C3 on C19 equatorial; hydrogen bond N1-H···O17 2.11 Å; hydrogen bond N16-H···O8 1.95 Å | 0.137
5: H20-N1-C2-C3 -163°; N1-C2-C3-C4 -68°; C4-C5-C6-N7 45°; C5-C6-N7-H27 18°; C12-C13-S15-N16 -32°; C4 on C5 equatorial; C6 on C5 axial; Cl10 on C9 equatorial; F14 on C13 equatorial; S15 on C13 axial; C3 on C19 equatorial; hydrogen bond N16-H···O8 1.95 Å | 0.164

### NC[C@@H]1C[C@@]2(N)CCS[C@@H]2[C@@H]1[N+](=O)[O-]

1: H15-N1-C2-C3 105°; N1-C2-C3-C4 60°; C4-C5-N6-H22 -33°; C10-C11-N12-O13 -6°; hydrogen bond N6-H···N1 2.21 Å | 0.000
2: H15-N1-C2-C3 77°; N1-C2-C3-C4 176°; C4-C5-N6-H22 -161°; C10-C11-N12-O13 86°; hydrogen bond N6-H···O14 2.07 Å | 0.002
3: H15-N1-C2-C3 170°; N1-C2-C3-C4 -68°; C4-C5-N6-H22 -41°; C10-C11-N12-O13 81°; hydrogen bond N6-H···O14 2.14 Å | 0.044
4: H15-N1-C2-C3 -55°; N1-C2-C3-C4 -68°; C4-C5-N6-H22 -41°; C10-C11-N12-O13 -100°; hydrogen bond N6-H···O13 2.13 Å | 0.078
5: H15-N1-C2-C3 76°; N1-C2-C3-C4 177°; C4-C5-N6-H22 -52°; C10-C11-N12-O13 96°; hydrogen bond N6-H···O14 1.96 Å | 0.110

### NC[C@@H]1C[C@@]2(N)CCS[C@H]2[C@H]1[N+](=O)[O-]

1: H15-N1-C2-C3 178°; N1-C2-C3-C4 170°; C4-C5-N6-H22 -179°; C10-C11-N12-O13 134° | 0.000
2: H15-N1-C2-C3 -84°; N1-C2-C3-C4 63°; C4-C5-N6-H22 58°; C10-C11-N12-O13 127° | 0.013
3: H15-N1-C2-C3 55°; N1-C2-C3-C4 -180°; C4-C5-N6-H22 -175°; C10-C11-N12-O13 80° | 0.035
4: H15-N1-C2-C3 63°; N1-C2-C3-C4 173°; C4-C5-N6-H22 -56°; C10-C11-N12-O13 95° | 0.040
5: H15-N1-C2-C3 -168°; N1-C2-C3-C4 -63°; C4-C5-N6-H22 -177°; C10-C11-N12-O13 -57° | 0.051

### NC[C@@H]1C[C@@]2(C(F)(F)F)N[C@@]2(O)C1

1: H14-N1-C2-C3 -70°; N1-C2-C3-C4 -176°; C4-C5-C6-F7 65°; N10-C11-O12-H22 -25° | 0.000
2: H14-N1-C2-C3 -70°; N1-C2-C3-C4 -61°; C4-C5-C6-F7 65°; N10-C11-O12-H22 -26° | 0.007
3: H14-N1-C2-C3 -162°; N1-C2-C3-C4 60°; C4-C5-C6-F7 -54°; N10-C11-O12-H22 -26° | 0.020
4: H14-N1-C2-C3 60°; N1-C2-C3-C4 -62°; C4-C5-C6-F7 -54°; N10-C11-O12-H22 -25° | 0.024
5: H14-N1-C2-C3 60°; N1-C2-C3-C4 61°; C4-C5-C6-F7 -54°; N10-C11-O12-H22 -25° | 0.043